Bond dissociation enthalpy by substituent (calculated, isolated molecules, 298.15 K, from a machine-learned potential, ±0.5 kcal/mol):

substituent	molecule	product	bond dissociation enthalpy (kcal/mol)
methylthio	CSC(C)CC(=O)O	CSC(C)[CH]C(=O)O + [H]	92.1
tert-butyl	CC(CC(=O)O)C(C)(C)C	CC([CH]C(=O)O)C(C)(C)C + [H]	93.2
carbamoyl	CC(CC(=O)O)C(N)=O	CC([CH]C(=O)O)C(N)=O + [H]	93.3
isopropyl	CC(C)C(C)CC(=O)O	CC(C)C(C)[CH]C(=O)O + [H]	93.4
mercapto	CC(S)CC(=O)O	CC(S)[CH]C(=O)O + [H]	93.4
methylsulfonyl	CC(CC(=O)O)S(C)(=O)=O	CC([CH]C(=O)O)S(C)(=O)=O + [H]	93.5
bromo	CC(Br)CC(=O)O	CC(Br)[CH]C(=O)O + [H]	93.6
ethyl	CCC(C)CC(=O)O	CCC(C)[CH]C(=O)O + [H]	94.2
H	CCCC(=O)O	CC[CH]C(=O)O + [H]	94.2
phenyl	CC(CC(=O)O)c1ccccc1	CC([CH]C(=O)O)c1ccccc1 + [H]	94.4
methyl	CC(C)CC(=O)O	CC(C)[CH]C(=O)O + [H]	94.4
cyclopropyl	CC(CC(=O)O)C1CC1	CC([CH]C(=O)O)C1CC1 + [H]	94.7
vinyl	C=CC(C)CC(=O)O	C=CC(C)[CH]C(=O)O + [H]	94.7
benzyl	CC(CC(=O)O)Cc1ccccc1	CC([CH]C(=O)O)Cc1ccccc1 + [H]	95.0
acetyl	CC(=O)C(C)CC(=O)O	CC(=O)C(C)[CH]C(=O)O + [H]	95.2
chloro	CC(Cl)CC(=O)O	CC(Cl)[CH]C(=O)O + [H]	95.3
ethynyl	C#CC(C)CC(=O)O	C#CC(C)[CH]C(=O)O + [H]	95.4
formyl	CC(C=O)CC(=O)O	CC([CH]C(=O)O)C=O + [H]	95.4
dimethylamino	CC(CC(=O)O)N(C)C	CC([CH]C(=O)O)N(C)C + [H]	95.5
acetamido	CC(=O)NC(C)CC(=O)O	CC(=O)NC(C)[CH]C(=O)O + [H]	95.6
hydroxymethyl	CC(CO)CC(=O)O	CC([CH]C(=O)O)CO + [H]	95.7
trifluoromethyl	CC(CC(=O)O)C(F)(F)F	CC([CH]C(=O)O)C(F)(F)F + [H]	95.7
aminomethyl	CC(CN)CC(=O)O	CC([CH]C(=O)O)CN + [H]	95.8
carboxy	CC(CC(=O)O)C(=O)O	CC([CH]C(=O)O)C(=O)O + [H]	95.8
methoxy	COC(C)CC(=O)O	COC(C)[CH]C(=O)O + [H]	95.8
fluoro	CC(F)CC(=O)O	CC(F)[CH]C(=O)O + [H]	96.0
nitrooxy	CC(CC(=O)O)O[N+](=O)[O-]	CC([CH]C(=O)O)O[N+](=O)[O-] + [H]	96.0
cyano	CC(C#N)CC(=O)O	CC(C#N)[CH]C(=O)O + [H]	96.0
acetoxy	CC(=O)OC(C)CC(=O)O	CC(=O)OC(C)[CH]C(=O)O + [H]	96.1
peroxycarboxy	CC(CC(=O)O)C(=O)OO	CC([CH]C(=O)O)C(=O)OO + [H]	96.1
amino	CC(N)CC(=O)O	CC(N)[CH]C(=O)O + [H]	96.3
hydroxy	CC(O)CC(=O)O	CC(O)[CH]C(=O)O + [H]	96.6
methoxycarbonyl	COC(=O)C(C)CC(=O)O	COC(=O)C(C)[CH]C(=O)O + [H]	96.7
nitro	CC(CC(=O)O)[N+](=O)[O-]	CC([CH]C(=O)O)[N+](=O)[O-] + [H]	96.7
methylperoxy	COOC(C)CC(=O)O	COOC(C)[CH]C(=O)O + [H]	96.7
phosphonooxy	CC(CC(=O)O)OP(=O)(O)O	CC([CH]C(=O)O)OP(=O)(O)O + [H]	97.3
methylsulfonyloxy	CC(CC(=O)O)OS(C)(=O)=O	CC([CH]C(=O)O)OS(C)(=O)=O + [H]	97.3